# Bond dissociation enthalpy by substituent, computed (isolated molecules, 298.15 K, ±1.9 kJ/mol)

| substituent | molecule | product | bond dissociation enthalpy (kJ/mol) |
| --- | --- | --- | --- |
| silyl | C=C(C)CC[SiH3] | C=C(C)[CH]C[SiH3] + [H] | 354.6 |
| bromo | C=C(C)CCBr | C=C(C)[CH]CBr + [H] | 355.0 |
| H | C=C(C)CC | C=C(C)[CH]C + [H] | 361.8 |
| aminomethyl | C=C(C)CCCN | C=C(C)[CH]CCN + [H] | 363.9 |
| carboxy | C=C(C)CCC(=O)O | C=C(C)[CH]CC(=O)O + [H] | 364.2 |
| amino | C=C(C)CCN | C=C(C)[CH]CN + [H] | 368.3 |